Computed enthalpies of isomers of C9H7ClO3 (gas phase, 298.15 K, ±0.2 kcal/mol)

| isomer | ΔH relative to the lowest isomer listed (kcal/mol) |
| --- | --- |
| O=C(O)[C@@H]1O[C@H]1c1ccc(Cl)cc1 | 0.0 |
| O=C(O)[C@@H]1O[C@@H]1c1ccc(Cl)cc1 | 1.6 |